# Bonds broken and formed, calculated (gas phase, 298.15 K, bond dissociation enthalpies in kcal/mol, machine-learned potential, ±0.5 kcal/mol)

COc1ncccc1N + S → CS + Nc1cccnc1O: ΔH -6.7 kcal/mol
  broken: C-O in COc1ncccc1N 62.0, S-H in S 90.9
  formed: C-S in CS 74.4, O-H in Nc1cccnc1O 85.2